Computed conformers (isolated molecules, atoms numbered as in the SMILES, hydrogens last, ±0.4 kJ/mol)

Nc1ccc(NC(=O)[C@@H]2CN[C@@H]3COC[C@@H]4NCC[C@@]43C2)cc1

conformer  shape                                                                                                     energy above the lowest (kJ/mol)
1          H24-N1-C2-C3 -29°; C4-C5-N6-C7 -165°; C5-N6-C7-O8 -6°; N6-C7-C9-C10 22°; hydrogen bond N6-H···N11 2.02 Å  0.00
2          H24-N1-C2-C3 155°; C4-C5-N6-C7 1°; C5-N6-C7-O8 3°; N6-C7-C9-C10 177°                                      20.88
3          H24-N1-C2-C3 -25°; C4-C5-N6-C7 0°; C5-N6-C7-O8 -1°; N6-C7-C9-C10 -109°                                    21.51
4          H24-N1-C2-C3 155°; C4-C5-N6-C7 -13°; C5-N6-C7-O8 1°; N6-C7-C9-C10 -114°                                   21.90
5          H24-N1-C2-C3 -155°; C4-C5-N6-C7 -8°; C5-N6-C7-O8 0°; N6-C7-C9-C10 -112°                                   22.52

Nc1ccc(NC(=O)[C@@H]2CN[C@@H]3COC[C@H]4NCC[C@@]43C2)cc1

conformer  shape                                                                     energy above the lowest (kJ/mol)
1          H24-N1-C2-C3 -26°; C4-C5-N6-C7 -2°; C5-N6-C7-O8 -1°; N6-C7-C9-C10 -103°   0.00
2          H24-N1-C2-C3 -156°; C4-C5-N6-C7 180°; C5-N6-C7-O8 0°; N6-C7-C9-C10 -108°  1.17
3          H24-N1-C2-C3 -28°; C4-C5-N6-C7 173°; C5-N6-C7-O8 1°; N6-C7-C9-C10 -115°   1.24
4          H24-N1-C2-C3 156°; C4-C5-N6-C7 178°; C5-N6-C7-O8 -1°; N6-C7-C9-C10 -107°  1.28
5          H24-N1-C2-C3 -26°; C4-C5-N6-C7 0°; C5-N6-C7-O8 0°; N6-C7-C9-C10 -105°     4.99

Nc1ccc(NC(=O)[C@@H]2CN[C@H]3COC[C@@H]4NCC[C@]43C2)cc1

conformer  shape                                                                      energy above the lowest (kJ/mol)
1          H24-N1-C2-C3 157°; C4-C5-N6-C7 179°; C5-N6-C7-O8 1°; N6-C7-C9-C10 -114°    0.00
2          H24-N1-C2-C3 -156°; C4-C5-N6-C7 -177°; C5-N6-C7-O8 0°; N6-C7-C9-C10 -119°  1.22
3          H24-N1-C2-C3 155°; C4-C5-N6-C7 4°; C5-N6-C7-O8 -3°; N6-C7-C9-C10 -102°     1.42
4          H24-N1-C2-C3 -156°; C4-C5-N6-C7 -10°; C5-N6-C7-O8 2°; N6-C7-C9-C10 -128°   1.49
5          H24-N1-C2-C3 -155°; C4-C5-N6-C7 4°; C5-N6-C7-O8 -2°; N6-C7-C9-C10 126°     3.04